Bonds broken and formed (computed, isolated molecules, 298.15 K, bond dissociation enthalpies in kcal/mol, machine-learned potential, ±0.5 kcal/mol)

CC(CO)c1nnsn1 + Br → Brc1nnsn1 + CCCO
Broken: C-C in CC(CO)c1nnsn1 110.6, Br-H in Br 87.2
Formed: C-Br in Brc1nnsn1 81.8, C-H in CCCO 99.0
ΔH = 197.8 - 180.8 = 17.0 kcal/mol

COCCO + N → NO + CCOC
Broken: O-C in COCCO 96.2, N-H in N 107.2
Formed: O-N in NO 63.6, C-H in CCOC 102.5
ΔH = 203.4 - 166.1 = 37.3 kcal/mol